Isomers (calculated, isolated molecules, 298.15 K):

C12H13N5O (±0.8 kcal/mol):

isomer: relative enthalpy (kcal/mol)
NNc1cc(Cc2ncccn2)cc2c1OCN2: 41.3
Cc1cc(CCO)nc(/C=N/c2cccnn2)n1: 38.6
c1ccc2c(c1)CC[C@H](/N=N/Cc1ncno1)N2: 57.4
Cc1nnc(CCOc2ncc[nH]2)c2cc[nH]c12: 25.3
CC(C)c1cc(CC(=O)c2ccncn2)nnn1: 49.6
Cc1cncc([C@H](Cc2cnccn2)C(N)=O)n1: 0.0

C14H18N2OS (±0.8 kcal/mol):

O=C(Nc1ccccn1)[C@H]1CS[C@@H]2CCC[C@H]2C1: 0.0
C[C@H](/C=C/c1ccccc1)N1CSC[C@H]1C(N)=O: 21.1
O=C(Nc1ccccc1)[C@]12CSCC[C@H]1CCN2: 6.3
C(=N/c1ccccc1)/[C@H]1C[C@H]2CSCN[C@@H]2CO1: 39.6
c1cc2nnsc2cc1CCC[C@H]1CCCCO1: 34.0

C5H7N5O (±0.5 kcal/mol):

CN(C(N)=O)c1cnnnc1: 72.0
O/N=C/[C@H]1Cc2[nH]nnc2N1: 114.2
NC(=O)c1c(N)ncnc1N: 0.0
NC(=O)[C@H]1CNc2nn[nH]c21: 62.4
C=C(NC(C)=O)n1cnnn1: 72.1
NC(=O)/C(N)=C/c1c[nH]nn1: 47.1
NCNc1cnnc(C=O)n1: 68.4
Cc1ncnnc1/C(N)=N/O: 86.7
CNc1nc(C=O)nnc1N: 59.1
NCc1ncc(C(N)=O)nn1: 50.4
CC(=O)c1ncc(NN)nn1: 85.9

C14H14O (±0.2 kcal/mol):

C#CC/C=C(\Oc1ccccc1)C1CC1: 0.0
C#CC/C=C(/Oc1ccccc1)C1CC1: 2.1

C6H10O5S2 (±0.2 kcal/mol):

CS(=O)(=O)/C=C/C(=O)CS(C)(=O)=O: 0.0
CS(=O)(=O)/C=C\C(=O)CS(C)(=O)=O: 1.9

C9H11FO (±0.2 kcal/mol):

CC(=O)C/C=C/C=C/C=C\F: 0.0
CC(=O)C/C=C/C=C\C=C\F: 1.8
CC(=O)C/C=C/C=C\C=C/F: 1.4
CC(=O)C/C=C/C=C/C=C/F: 0.6

C9H14 (±0.19 kcal/mol):

C=C[C@H]1CC[C@H](C=C)C1: 0.3
C=C[C@H]1CC[C@@H](C=C)C1: 0.0

C4H7ClN4 (±0.4 kcal/mol):

CC(C)n1nnc(Cl)n1: 0.0
CN(C)c1[nH]nnc1Cl: 12.4